Computed bond dissociation enthalpies (gas phase, 298.15 K, from a machine-learned potential, ±0.03 eV):

Clc1noc(Cl)n1

bond	radicals formed	bond dissociation enthalpy (eV)
C-Cl	chlorine atom ([Cl]) + Clc1n[c]no1	4.292
C-Cl	Clc1n[c]on1 + chlorine atom ([Cl])	4.302

Clc1sncc1NCc1ccccn1

bond	radicals formed	bond dissociation enthalpy (eV)
C-Cl	chlorine atom ([Cl]) + [c]1sncc1NCc1ccccn1	4.226
C-N	Clc1[c]cns1 + [NH]Cc1ccccn1	4.525
C-N	[NH]c1cnsc1Cl + [CH2]c1ccccn1	2.675
C-C	[CH2]Nc1cnsc1Cl + [c]1ccccn1	4.006
C-H	Clc1sn[c]c1NCc1ccccn1 + hydrogen atom ([H])	4.754
N-H	Clc1sncc1[N]Cc1ccccn1 + hydrogen atom ([H])	3.856
C-H	Clc1sncc1N[CH]c1ccccn1 + hydrogen atom ([H])	3.338
C-H	Clc1sncc1NCc1[c]cccn1 + hydrogen atom ([H])	4.906
C-H	Clc1sncc1NCc1c[c]ccn1 + hydrogen atom ([H])	4.874
C-H	Clc1sncc1NCc1cc[c]cn1 + hydrogen atom ([H])	4.945
C-H	Clc1sncc1NCc1ccc[c]n1 + hydrogen atom ([H])	4.674

Cn1c(C(=O)OC(C)(C(=O)CS)[Si](C)(C)C)nnc1C(F)(F)F

bond	radicals formed	bond dissociation enthalpy (eV)
C-N	methyl radical ([CH3]) + CC(OC(=O)C1=NN=C(C(F)(F)F)[N]1)(C(=O)CS)[Si](C)(C)C	4.139
C-C	Cn1[c]nnc1C(F)(F)F + CC(O[C]=O)(C(=O)CS)[Si](C)(C)C	4.833
C-O	Cn1c([C]=O)nnc1C(F)(F)F + CC([O])(C(=O)CS)[Si](C)(C)C	3.833
C-O	Cn1c(C([O])=O)nnc1C(F)(F)F + C[C](C(=O)CS)[Si](C)(C)C	3.570
C-C	Cn1c(C(=O)O[C](C(=O)CS)[Si](C)(C)C)nnc1C(F)(F)F + methyl radical ([CH3])	3.435
C-C	C[C](OC(=O)c1nnc(C(F)(F)F)n1C)[Si](C)(C)C + O=[C]CS	3.427
C-C	Cn1c(C(=O)OC(C)([C]=O)[Si](C)(C)C)nnc1C(F)(F)F + [CH2]S	3.348
C-S	[CH2]C(=O)C(C)(OC(=O)c1nnc(C(F)(F)F)n1C)[Si](C)(C)C + sulfanyl radical ([SH])	3.012
C-Si	C[C](OC(=O)c1nnc(C(F)(F)F)n1C)C(=O)CS + C[Si](C)C	3.462
C-Si	Cn1c(C(=O)OC(C)(C(=O)CS)[Si](C)C)nnc1C(F)(F)F + methyl radical ([CH3])	4.050
C-C	Cn1[c]nnc1C(=O)OC(C)(C(=O)CS)[Si](C)(C)C + F[C](F)F	4.817
C-F	Cn1c([C](F)F)nnc1C(=O)OC(C)(C(=O)CS)[Si](C)(C)C + fluorine atom ([F])	5.235
C-H	[CH2]n1c(C(=O)OC(C)(C(=O)CS)[Si](C)(C)C)nnc1C(F)(F)F + hydrogen atom ([H])	4.225
C-H	[CH2]C(OC(=O)c1nnc(C(F)(F)F)n1C)(C(=O)CS)[Si](C)(C)C + hydrogen atom ([H])	4.313
C-H	Cn1c(C(=O)OC(C)(C(=O)[CH]S)[Si](C)(C)C)nnc1C(F)(F)F + hydrogen atom ([H])	3.545
S-H	Cn1c(C(=O)OC(C)(C(=O)C[S])[Si](C)(C)C)nnc1C(F)(F)F + hydrogen atom ([H])	3.834
C-H	[CH2][Si](C)(C)C(C)(OC(=O)c1nnc(C(F)(F)F)n1C)C(=O)CS + hydrogen atom ([H])	4.408